Computed enthalpies of homolysis (gas phase, 298.15 K, from a machine-learned potential, ±1.9 kJ/mol)

**FC(F)C1=NCCO1**

bond: radicals formed | enthalpy of homolysis (kJ/mol)
- C-H: FC(F)C1=N[CH]CO1 + [H] | 363
- C-H: FC(F)C1=NC[CH]O1 + [H] | 401
- C-H: F[C](F)C1=NCCO1 + [H] | 435
- C-C: F[CH]F + [C]1=NCCO1 | 442
- C-F: [F] + F[CH]C1=NCCO1 | 456

**ON=CC(F)F**

- N-O: [OH] + [N]=CC(F)F | 267
- O-H: [O]N=CC(F)F + [H] | 356
- C-H: ON=C[C](F)F + [H] | 384
- C-C: [CH]=NO + F[CH]F | 411
- C-F: ON=C[CH]F + [F] | 441
- C-H: ON=[C]C(F)F + [H] | 451

**CSc1nc(C)co1**

- C-S: [CH3] + Cc1coc([S])n1 | 284
- C-H: [CH2]c1coc(SC)n1 + [H] | 379
- C-S: C[S] + Cc1co[c]n1 | 392
- C-H: [CH2]Sc1nc(C)co1 + [H] | 401
- C-C: CSc1n[c]co1 + [CH3] | 467
- C-H: CSc1nc(C)[c]o1 + [H] | 509